Distorted molecules: calculated forces (hartree/bohr, ±0.00018) and positions (bohr); atoms in the order of the SMILES, hydrogens last

## O=CCC(=O)/C=C/O

Energy above the relaxed shape: 0.0642 hartree

O1: force (-0.0010, -0.0003, 0.0000); at (4.131, -1.290, -1.980)
C2: force (0.0083, -0.0030, -0.0056); at (3.325, -1.822, 0.084)
C3: force (0.0366, 0.0231, -0.0210); at (2.109, 0.067, 1.840)
C4: force (-0.0700, -0.1160, 0.1939); at (-0.551, -0.281, 1.729)
O5: force (0.0431, 0.0639, -0.1022); at (-1.477, -1.667, 3.926)
C6: force (-0.0170, 0.0234, -0.0503); at (-2.420, 0.282, 0.080)
C7: force (-0.0096, 0.0098, -0.0222); at (-1.641, 1.402, -2.058)
O8: force (0.0026, -0.0006, 0.0013); at (-3.141, 2.123, -3.974)
H9: force (-0.0010, 0.0008, 0.0008); at (3.407, -3.779, 0.794)
H10: force (0.0135, 0.0027, -0.0016); at (2.448, 1.962, 1.123)
H11: force (-0.0104, -0.0012, 0.0002); at (2.915, -0.144, 3.721)
H12: force (0.0054, -0.0028, 0.0070); at (-4.398, -0.145, 0.387)
H13: force (-0.0003, 0.0000, 0.0001); at (0.321, 1.806, -2.460)
H14: force (-0.0002, 0.0001, -0.0004); at (-4.868, 1.714, -3.577)

## CCOC(=S)CC1CC1

Energy above the relaxed shape: 0.1830 hartree

C1: force (-0.0192, 0.0446, -0.1575); at (-6.592, -0.739, 0.118)
C2: force (-0.0285, 0.0487, -0.0007); at (-4.171, -1.195, -1.775)
O3: force (-0.0543, -0.0544, -0.0289); at (-1.936, 0.490, -0.746)
C4: force (-0.0341, 0.0114, -0.0404); at (0.200, 0.269, -2.055)
S5: force (-0.0030, 0.0084, 0.0422); at (0.612, -1.038, -4.964)
C6: force (-0.0198, 0.0451, 0.0558); at (1.913, 1.984, -0.787)
C7: force (-0.1505, 0.0715, -0.0353); at (2.845, 0.757, 1.711)
C8: force (0.0311, 0.0487, 0.2240); at (5.340, 1.037, 2.406)
C9: force (0.0609, -0.2407, -0.1300); at (4.501, -1.199, 1.676)
H10: force (0.0179, -0.0341, 0.1042); at (-5.819, -1.360, 1.657)
H11: force (0.0128, -0.0232, 0.0133); at (-7.108, 1.330, -0.029)
H12: force (0.0344, 0.0040, 0.0278); at (-8.323, -1.687, -0.847)
H13: force (0.0219, -0.0113, 0.0358); at (-4.751, -0.554, -3.795)
H14: force (0.0006, -0.0014, -0.0024); at (-3.492, -3.120, -1.721)
H15: force (0.0451, 0.0154, -0.0282); at (3.405, 2.245, -1.980)
H16: force (0.0321, -0.0659, -0.0157); at (0.833, 4.117, -0.312)
H17: force (0.0056, 0.0045, 0.0071); at (1.282, 0.686, 3.028)
H18: force (-0.0035, 0.0047, -0.0706); at (5.571, 1.088, 4.864)
H19: force (0.0842, 0.0735, -0.0585); at (6.584, 2.152, 1.740)
H20: force (-0.0273, 0.0210, 0.0596); at (5.310, -1.885, -0.530)
H21: force (-0.0064, 0.0294, -0.0016); at (4.510, -3.053, 2.710)